## Calculated conformers (isolated molecules, atoms numbered as in the SMILES, hydrogens last, from a machine-learned potential, ±0.1 kcal/mol)

### O=S(=O)(N[C@@H]1C[C@H]2CCCO[C@H]21)c1cccc2ncsc12

| conformer | shape | relative energy (kcal/mol) |
| --- | --- | --- |
| 1 | O1-S2-N4-C5 -172°; S2-N4-C5-C6 -156°; O1-S2-C13-C14 -138° | 0.00 |
| 2 | O1-S2-N4-C5 -8°; S2-N4-C5-C6 -92°; O1-S2-C13-C14 139° | 2.69 |
| 3 | O1-S2-N4-C5 -171°; S2-N4-C5-C6 -164°; O1-S2-C13-C14 -138° | 2.88 |
| 4 | O1-S2-N4-C5 -153°; S2-N4-C5-C6 -72°; O1-S2-C13-C14 124° | 3.64 |
| 5 | O1-S2-N4-C5 29°; S2-N4-C5-C6 -171°; O1-S2-C13-C14 163° | 3.96 |

### O=S(=O)(N[C@@H]1C[C@H]2CCCS[C@@H]2O1)c1cccc2nncnc12

| conformer | shape | relative energy (kcal/mol) |
| --- | --- | --- |
| 1 | O1-S2-N4-C5 44°; S2-N4-C5-C6 179°; O1-S2-C14-C15 16°; C6 on C7 equatorial; O13 on C12 equatorial; hydrogen bond N4-H···N22 2.25 Å | 0.00 |
| 2 | O1-S2-N4-C5 -180°; S2-N4-C5-C6 62°; O1-S2-C14-C15 117°; C6 on C7 equatorial; O13 on C12 equatorial | 2.25 |
| 3 | O1-S2-N4-C5 175°; S2-N4-C5-C6 -179°; O1-S2-C14-C15 -116°; hydrogen bond N4-H···N22 2.24 Å | 3.52 |
| 4 | O1-S2-N4-C5 -52°; S2-N4-C5-C6 52°; O1-S2-C14-C15 -19° | 5.62 |

### O=S(=O)(N[C@@H]1C[C@@H]2CCOCSC[C@@H]21)c1ncn[nH]1

| conformer | shape | relative energy (kcal/mol) |
| --- | --- | --- |
| 1 | O1-S2-N4-C5 49°; S2-N4-C5-C6 -158°; O1-S2-C15-N16 -171° | 0.00 |
| 2 | O1-S2-N4-C5 49°; S2-N4-C5-C6 -155°; O1-S2-C15-N16 -169° | 0.70 |
| 3 | O1-S2-N4-C5 -176°; S2-N4-C5-C6 -153°; O1-S2-C15-N16 58° | 1.26 |
| 4 | O1-S2-N4-C5 44°; S2-N4-C5-C6 -151°; O1-S2-C15-N16 -168° | 1.56 |
| 5 | O1-S2-N4-C5 177°; S2-N4-C5-C6 -166°; O1-S2-C15-N16 -64° | 1.60 |

### O=S(=O)(N[C@@H]1C[C@@H]2CCOCSC[C@H]21)c1ncn[nH]1

| conformer | shape | relative energy (kcal/mol) |
| --- | --- | --- |
| 1 | O1-S2-N4-C5 42°; S2-N4-C5-C6 -174°; O1-S2-C15-N16 -162° | 0.00 |
| 2 | O1-S2-N4-C5 178°; S2-N4-C5-C6 -167°; O1-S2-C15-N16 70° | 2.17 |
| 3 | O1-S2-N4-C5 -177°; S2-N4-C5-C6 104°; O1-S2-C15-N16 66° | 2.89 |

### O=S(=O)(N[C@@H]1C[C@H]2CCOCSC[C@H]21)c1ncn[nH]1

| conformer | shape | relative energy (kcal/mol) |
| --- | --- | --- |
| 1 | O1-S2-N4-C5 -51°; S2-N4-C5-C6 -86°; O1-S2-C15-N16 171° | 0.00 |
| 2 | O1-S2-N4-C5 39°; S2-N4-C5-C6 -127°; O1-S2-C15-N16 -57° | 0.74 |
| 3 | O1-S2-N4-C5 -39°; S2-N4-C5-C6 67°; O1-S2-C15-N16 166° | 1.23 |
| 4 | O1-S2-N4-C5 180°; S2-N4-C5-C6 -165°; O1-S2-C15-N16 56° | 1.78 |
| 5 | O1-S2-N4-C5 -176°; S2-N4-C5-C6 83°; O1-S2-C15-N16 60° | 2.58 |

### O=S(=O)(N[C@@H]1C[C@@H]2CCSC[C@H]21)c1ccsc1

| conformer | shape | relative energy (kcal/mol) |
| --- | --- | --- |
| 1 | O1-S2-N4-C5 -175°; S2-N4-C5-C6 -159°; O1-S2-C13-C14 42°; C6 on C7 equatorial; C5 on C12 equatorial | 0.00 |
| 2 | O1-S2-N4-C5 54°; S2-N4-C5-C6 -155°; O1-S2-C13-C14 -17°; C6 on C7 equatorial; C5 on C12 equatorial | 0.90 |
| 3 | O1-S2-N4-C5 173°; S2-N4-C5-C6 -88°; O1-S2-C13-C14 -42°; C6 on C7 equatorial; C5 on C12 equatorial | 1.17 |
| 4 | O1-S2-N4-C5 171°; S2-N4-C5-C6 174°; O1-S2-C13-C14 -37°; C6 on C7 equatorial; C5 on C12 equatorial | 1.62 |
| 5 | O1-S2-N4-C5 162°; S2-N4-C5-C6 -81°; O1-S2-C13-C14 45°; C6 on C7 equatorial; C5 on C12 equatorial | 2.11 |